## Electron affinities of radicals (computed, gas phase, 298.15 K, ±0.02 eV)

| radical | anion | electron affinity (eV) |
| --- | --- | --- |
| CCCC(C)[CH]C(N)=O | CCCC(C)[CH-]C(N)=O | 1.579 |
| CCCC(C)CC([NH])=O | CCCC(C)CC([NH-])=O | 2.862 |